Relaxed molecules: computed positions (pm); atoms in the order of the SMILES, hydrogens last

**CC/C=C/C=C/B(O)O**

Double bonds: C3=C4, C5=C6

| atom | x (pm) | y (pm) | z (pm) |
| --- | --- | --- | --- |
| C1 | -326.0 | 110.2 | 155.7 |
| C2 | -284.0 | 7.6 | 50.7 |
| C3 | -138.3 | -24.2 | 58.5 |
| C4 | -49.8 | -2.4 | -39.8 |
| C5 | 91.5 | -33.5 | -28.3 |
| C6 | 182.3 | -12.5 | -125.4 |
| B7 | 332.1 | -47.9 | -109.1 |
| O8 | 415.5 | -23.7 | -215.0 |
| O9 | 374.3 | -101.7 | 9.7 |
| H10 | -301.6 | 75.2 | 256.0 |
| H11 | -433.2 | 128.9 | 151.8 |
| H12 | -274.1 | 204.7 | 140.0 |
| H13 | -341.7 | -84.1 | 65.7 |
| H14 | -307.9 | 44.2 | -49.2 |
| H15 | -102.4 | -66.2 | 152.1 |
| H16 | -83.6 | 40.0 | -133.9 |
| H17 | 124.1 | -76.7 | 65.8 |
| H18 | 147.9 | 30.7 | -219.0 |
| H19 | 507.2 | -47.3 | -200.8 |
| H20 | 467.7 | -121.5 | 14.3 |

**COC(=O)[C@@H]1C[C@@H]1/C=C\[SiH3]**

Double bonds: C3=O4, C8=C9

| atom | x (pm) | y (pm) | z (pm) |
| --- | --- | --- | --- |
| C1 | 166.2 | -205.0 | 267.8 |
| O2 | 177.0 | -150.3 | 135.9 |
| C3 | 128.6 | -25.8 | 123.4 |
| O4 | 80.7 | 36.4 | 215.1 |
| C5 | 141.4 | 22.2 | -16.1 |
| C6 | 129.2 | 169.2 | -42.0 |
| C7 | 17.6 | 79.4 | -85.9 |
| C8 | -112.7 | 83.8 | -17.4 |
| C9 | -230.8 | 54.3 | -74.0 |
| Si10 | -263.7 | 0.4 | -248.6 |
| H11 | 62.1 | -208.4 | 298.6 |
| H12 | 207.6 | -304.9 | 261.3 |
| H13 | 222.4 | -144.5 | 338.5 |
| H14 | 206.9 | -36.6 | -78.4 |
| H15 | 110.3 | 230.1 | 45.1 |
| H16 | 193.1 | 212.1 | -117.6 |
| H17 | 14.5 | 55.7 | -191.3 |
| H18 | -109.2 | 113.4 | 86.9 |
| H19 | -317.7 | 62.9 | -9.4 |
| H20 | -392.1 | 57.8 | -293.4 |
| H21 | -273.9 | -146.8 | -257.4 |
| H22 | -157.5 | 44.5 | -341.2 |

**C=CCN(C(=O)O)[Si](C)(C)C**

Double bonds: C1=C2, C5=O6

| atom | x (pm) | y (pm) | z (pm) |
| --- | --- | --- | --- |
| C1 | -62.0 | 252.0 | -102.3 |
| C2 | -68.2 | 249.2 | 30.5 |
| C3 | -5.7 | 144.9 | 118.6 |
| N4 | 61.0 | 37.0 | 46.7 |
| C5 | 190.6 | 50.4 | 9.4 |
| O6 | 252.4 | -33.1 | -53.9 |
| O7 | 247.9 | 166.2 | 49.7 |
| Si8 | -20.0 | -113.4 | -3.6 |
| C9 | -194.9 | -98.9 | 59.2 |
| C10 | -22.1 | -128.2 | -188.8 |
| C11 | 64.1 | -258.9 | 75.4 |
| H12 | -8.6 | 176.3 | -157.9 |
| H13 | -109.9 | 330.9 | -158.4 |
| H14 | -121.9 | 327.2 | 83.4 |
| H15 | 65.5 | 192.7 | 185.8 |
| H16 | -83.1 | 101.2 | 181.7 |
| H17 | 338.1 | 161.9 | 16.4 |
| H18 | -201.0 | -100.5 | 168.1 |
| H19 | -252.4 | -184.0 | 22.2 |
| H20 | -243.7 | -8.3 | 23.0 |
| H21 | 79.2 | -129.3 | -228.5 |
| H22 | -76.9 | -45.9 | -234.8 |
| H23 | -71.4 | -221.3 | -217.7 |
| H24 | 12.9 | -351.4 | 48.3 |
| H25 | 62.5 | -250.5 | 184.2 |
| H26 | 167.6 | -266.0 | 42.8 |

**C[C@@H](O)Cc1ccc(C#N)cc1**

Triple bond: C9#N10
Aromatic bonds: C5:C6, C5:C12, C6:C7, C7:C8, C8:C11, C11:C12

| atom | x (pm) | y (pm) | z (pm) |
| --- | --- | --- | --- |
| C1 | -307.9 | -140.9 | -104.2 |
| C2 | -167.6 | -116.0 | -54.1 |
| O3 | -79.5 | -177.1 | -147.4 |
| C4 | -138.2 | 33.8 | -41.2 |
| C5 | 1.2 | 59.2 | 8.2 |
| C6 | 105.7 | 82.8 | -81.2 |
| C7 | 235.9 | 100.5 | -36.0 |
| C8 | 262.8 | 94.6 | 100.6 |
| C9 | 396.9 | 112.8 | 148.1 |
| N10 | 505.2 | 127.4 | 186.6 |
| C11 | 159.3 | 71.1 | 191.5 |
| C12 | 30.0 | 53.5 | 144.9 |
| H13 | -381.2 | -99.3 | -35.3 |
| H14 | -321.2 | -94.5 | -201.9 |
| H15 | -325.7 | -247.7 | -114.3 |
| H16 | -154.8 | -162.5 | 44.3 |
| H17 | 10.6 | -164.7 | -116.6 |
| H18 | -152.4 | 79.6 | -139.2 |
| H19 | -210.7 | 77.8 | 27.5 |
| H20 | 84.7 | 87.9 | -187.2 |
| H21 | 316.3 | 118.8 | -105.7 |
| H22 | 180.9 | 67.3 | 297.2 |
| H23 | -50.1 | 35.6 | 215.4 |

**N[C@@](O)(CB(O)O)c1ccco1**

Aromatic bonds: C8:C9, C8:O12, C9:C10, C10:C11, C11:O12

| atom | x (pm) | y (pm) | z (pm) |
| --- | --- | --- | --- |
| N1 | -68.0 | -143.3 | -179.4 |
| C2 | 5.9 | -49.5 | -97.1 |
| O3 | 144.8 | -73.9 | -117.6 |
| C4 | -17.3 | 97.8 | -131.0 |
| B5 | 75.5 | 201.3 | -54.9 |
| O6 | 205.3 | 175.9 | -23.8 |
| O7 | 22.8 | 323.0 | -23.5 |
| C8 | -27.2 | -76.8 | 46.9 |
| C9 | 48.6 | -96.4 | 157.5 |
| C10 | -43.3 | -111.1 | 266.5 |
| C11 | -167.2 | -99.4 | 213.5 |
| O12 | -159.7 | -78.1 | 79.0 |
| H13 | -78.8 | -106.7 | -273.1 |
| H14 | -160.2 | -159.2 | -141.1 |
| H15 | 153.8 | -169.5 | -123.8 |
| H16 | 0.1 | 109.4 | -238.6 |
| H17 | -122.2 | 121.4 | -113.1 |
| H18 | 229.1 | 86.3 | -50.4 |
| H19 | 88.1 | 379.3 | 18.6 |
| H20 | 156.0 | -98.6 | 160.8 |
| H21 | -19.9 | -128.2 | 370.1 |
| H22 | -266.3 | -103.4 | 254.7 |

**C=C/C=C(/C(=O)CN)[N+](=O)[O-]**

Double bonds: C1=C2, C3=C4, C5=O6, N9=O10

| atom | x (pm) | y (pm) | z (pm) |
| --- | --- | --- | --- |
| C1 | 45.0 | 116.1 | 358.5 |
| C2 | 87.7 | 86.1 | 235.1 |
| C3 | -4.2 | 36.4 | 135.1 |
| C4 | 24.0 | -0.4 | 9.2 |
| C5 | -81.2 | -50.2 | -84.7 |
| O6 | -194.6 | -62.5 | -43.7 |
| C7 | -45.4 | -78.7 | -229.8 |
| N8 | -159.2 | -96.5 | -317.0 |
| N9 | 161.6 | 5.0 | -39.9 |
| O10 | 206.7 | -98.8 | -86.6 |
| O11 | 222.6 | 110.6 | -31.1 |
| H12 | -58.9 | 104.2 | 386.1 |
| H13 | 112.9 | 153.1 | 433.7 |
| H14 | 191.5 | 99.6 | 208.3 |
| H15 | -108.1 | 24.3 | 163.0 |
| H16 | 17.5 | 2.2 | -267.3 |
| H17 | 17.1 | -167.9 | -231.6 |
| H18 | -218.6 | -169.8 | -280.5 |
| H19 | -216.2 | -12.9 | -316.8 |

**C=C[C@@H](CC=O)CCc1ccccc1**

Double bonds: C1=C2, C5=O6
Aromatic bonds: C9:C10, C9:C14, C10:C11, C11:C12, C12:C13, C13:C14

| atom | x (pm) | y (pm) | z (pm) |
| --- | --- | --- | --- |
| C1 | 138.0 | -145.3 | 229.1 |
| C2 | 35.8 | -60.7 | 241.5 |
| C3 | -65.5 | -33.2 | 134.5 |
| C4 | -204.7 | -79.3 | 180.6 |
| C5 | -303.1 | -73.8 | 67.3 |
| O6 | -405.6 | -10.2 | 68.0 |
| C7 | -68.2 | 115.4 | 97.8 |
| C8 | 60.5 | 163.8 | 30.7 |
| C9 | 86.3 | 94.6 | -100.6 |
| C10 | 1.6 | 115.8 | -209.5 |
| C11 | 22.5 | 50.0 | -330.1 |
| C12 | 128.9 | -38.6 | -343.8 |
| C13 | 214.1 | -60.5 | -236.1 |
| C14 | 192.7 | 5.7 | -115.6 |
| H15 | 154.2 | -200.1 | 137.2 |
| H16 | 207.5 | -162.0 | 310.2 |
| H17 | 22.1 | -6.8 | 334.9 |
| H18 | -37.9 | -90.9 | 45.7 |
| H19 | -241.7 | -18.1 | 263.0 |
| H20 | -198.2 | -183.1 | 214.3 |
| H21 | -274.9 | -133.0 | -22.0 |
| H22 | -152.8 | 134.9 | 31.4 |
| H23 | -86.3 | 173.9 | 188.5 |
| H24 | 145.1 | 147.3 | 97.5 |
| H25 | 53.1 | 271.5 | 14.1 |
| H26 | -81.2 | 184.9 | -200.0 |
| H27 | -43.8 | 68.2 | -413.4 |
| H28 | 145.4 | -89.8 | -437.4 |
| H29 | 297.2 | -129.0 | -245.9 |
| H30 | 259.0 | -11.6 | -31.9 |

**CC(=O)O[C@@H](C)Cc1ccccc1**

Double bond: C2=O3
Aromatic bonds: C8:C9, C8:C13, C9:C10, C10:C11, C11:C12, C12:C13

| atom | x (pm) | y (pm) | z (pm) |
| --- | --- | --- | --- |
| C1 | -72.9 | -126.9 | 421.8 |
| C2 | -44.0 | -45.2 | 299.5 |
| O3 | -77.5 | 69.5 | 282.9 |
| O4 | 25.0 | -116.8 | 209.0 |
| C5 | 56.9 | -49.0 | 85.4 |
| C6 | 177.1 | -119.9 | 27.8 |
| C7 | -65.0 | -52.7 | -6.3 |
| C8 | -45.3 | 33.4 | -128.1 |
| C9 | -51.8 | 172.4 | -116.6 |
| C10 | -30.5 | 253.7 | -227.1 |
| C11 | -2.4 | 197.1 | -351.1 |
| C12 | 4.1 | 58.9 | -363.7 |
| C13 | -17.1 | -22.2 | -252.6 |
| H14 | 20.2 | -163.0 | 465.0 |
| H15 | -132.2 | -213.9 | 394.1 |
| H16 | -126.9 | -66.4 | 493.7 |
| H17 | 80.5 | 54.6 | 109.5 |
| H18 | 153.4 | -224.4 | 8.2 |
| H19 | 261.0 | -115.5 | 96.8 |
| H20 | 206.1 | -72.7 | -65.9 |
| H21 | -151.1 | -16.9 | 50.1 |
| H22 | -83.8 | -156.2 | -35.3 |
| H23 | -74.6 | 216.4 | -20.2 |
| H24 | -36.4 | 361.2 | -216.8 |
| H25 | 14.0 | 260.4 | -437.2 |
| H26 | 25.5 | 14.1 | -459.8 |
| H27 | -12.2 | -129.9 | -262.9 |